**Isomers of C13H23NS, computed (isolated molecules, 298.15 K, from a machine-learned potential, ±0.2 kcal/mol)**

isomer: ΔH relative to the lowest isomer listed (kcal/mol)
C1CC[C@H]2CCCC[C@H]3SCN[C@@]23CC1: 0.0
C1CC[C@H]2CCCC[C@H]3SCN[C@]23CC1: 0.0
C1CC[C@H]2CCCC[C@@H]3SCN[C@]23CC1: 0.0
C1CC[C@H]2CCCC[C@@H]3SCN[C@@]23CC1: 3.0